**Bond dissociation enthalpies (computed, gas phase, 298.15 K, some bonds left out, machine-learned potential, ±0.4 kcal/mol)**

**N=C=NCO**

bond: radicals formed | bond dissociation enthalpy (kcal/mol)
C-N: [N]=C=N + [CH2]O | 74.0
C-O: [CH2]N=C=N + hydroxyl radical ([OH]) | 89.6
N-H: [N]=C=NCO + hydrogen atom ([H]) | 88.7
C-H: N=C=N[CH]O + hydrogen atom ([H]) | 89.1
O-H: N=C=NC[O] + hydrogen atom ([H]) | 104.4

**CCOC(C)=S**

C-C: methyl radical ([CH3]) + [CH2]OC(C)=S | 90.4
C-O: ethyl radical ([CH2]C) + CC([O])=S | 64.8
C-O: CC[O] + C[C]=S | 95.7
C-C: CCO[C]=S + methyl radical ([CH3]) | 89.9
C-H: [CH2]COC(C)=S + hydrogen atom ([H]) | 102.7
C-H: C[CH]OC(C)=S + hydrogen atom ([H]) | 97.7
C-H: [CH2]C(=S)OCC + hydrogen atom ([H]) | 91.5

**COCCCCCCl**

C-O: methoxy radical (C[O]) + [CH2]CCCCCl | 86.1
C-C: [CH2]OC + [CH2]CCCCl | 86.6
C-C: [CH2]COC + [CH2]CCCl | 90.3
C-C: [CH2]CCOC + [CH2]CCl | 89.3
C-C: [CH2]CCCOC + [CH2]Cl | 88.8
C-Cl: [CH2]CCCCOC + chlorine atom ([Cl]) | 85.3
C-H: [CH2]OCCCCCCl + hydrogen atom ([H]) | 96.2
C-H: CO[CH]CCCCCl + hydrogen atom ([H]) | 95.0
C-H: COC[CH]CCCCl + hydrogen atom ([H]) | 100.0
C-H: COCC[CH]CCCl + hydrogen atom ([H]) | 99.4
C-H: COCCC[CH]CCl + hydrogen atom ([H]) | 98.2
C-H: COCCCC[CH]Cl + hydrogen atom ([H]) | 97.5

**Cn1nnnc1N**

C-N: methyl radical ([CH3]) + NC1=NN=N[N]1 | 80.3
C-N: Cn1[c]nnn1 + amino radical ([NH2]) | 114.8
C-H: [CH2]n1nnnc1N + hydrogen atom ([H]) | 95.9
N-H: Cn1nnnc1[NH] + hydrogen atom ([H]) | 92.3

**C[Si](C)(C)CCOO**

C-Si: methyl radical ([CH3]) + C[Si](C)CCOO | 93.1
C-Si: C[Si](C)C + [CH2]COO | 91.6
C-O: [CH2]C[Si](C)(C)C + [O]O | 68.5
O-O: C[Si](C)(C)CC[O] + hydroxyl radical ([OH]) | 45.0
C-H: [CH2][Si](C)(C)CCOO + hydrogen atom ([H]) | 101.3
C-H: C[Si](C)(C)[CH]COO + hydrogen atom ([H]) | 98.2
O-H: C[Si](C)(C)CCO[O] + hydrogen atom ([H]) | 84.9

**C=Cc1cc(C(=O)O)[nH]n1**

C-C: vinyl radical ([CH]=C) + O=C(O)c1c[c]n[nH]1 | 122.8
C-C: C=Cc1c[c][nH]n1 + O=[C]O | 113.8
C-O: C=Cc1cc([C]=O)[nH]n1 + hydroxyl radical ([OH]) | 110.6
C-H: [CH]=Cc1cc(C(=O)O)[nH]n1 + hydrogen atom ([H]) | 111.5
C-H: C=[C]c1cc(C(=O)O)[nH]n1 + hydrogen atom ([H]) | 107.9
C-H: C=Cc1[c]c(C(=O)O)[nH]n1 + hydrogen atom ([H]) | 121.2
O-H: C=Cc1cc(C([O])=O)[nH]n1 + hydrogen atom ([H]) | 112.0
N-H: C=CC1=N[N]C(C(=O)O)=C1 + hydrogen atom ([H]) | 104.6

**C=CC1=NNCC1**

C-C: vinyl radical ([CH]=C) + [C]1=NNCC1 | 119.5
C-H: [CH]=CC1=NNCC1 + hydrogen atom ([H]) | 111.6
C-H: C=[C]C1=NNCC1 + hydrogen atom ([H]) | 101.9
N-H: C=CC1=N[N]CC1 + hydrogen atom ([H]) | 82.5
C-H: C=CC1=NN[CH]C1 + hydrogen atom ([H]) | 88.5
C-H: C=CC1=NNC[CH]1 + hydrogen atom ([H]) | 84.0

**CC1CC1C(C)(C)C**

C-C: methyl radical ([CH3]) + CC(C)(C)C1[CH]C1 | 98.1
C-C: CC1[CH]C1 + tert-butyl radical (C[C](C)C) | 95.0
C-C: C[C](C)C1CC1C + methyl radical ([CH3]) | 85.0
C-H: [CH2]C1CC1C(C)(C)C + hydrogen atom ([H]) | 98.3
C-H: C[C]1CC1C(C)(C)C + hydrogen atom ([H]) | 105.3
C-H: CC1[CH]C1C(C)(C)C + hydrogen atom ([H]) | 108.4
C-H: CC1C[C]1C(C)(C)C + hydrogen atom ([H]) | 105.5
C-H: [CH2]C(C)(C)C1CC1C + hydrogen atom ([H]) | 101.8